Proton affinities, computed (gas phase, 298.15 K, ±0.02 eV):

**CNC(=O)OCS**

| ion formed | atom | proton affinity (eV) |
| --- | --- | --- |
| CNC(=[OH+])OCS | O | 8.939 |
| CNC(=O)OC[SH2+] | S | 8.271 |
| CNC(=O)[OH+]CS | O | 7.803 |

**CNC(=O)OCSC**

| ion formed | atom | proton affinity (eV) |
| --- | --- | --- |
| CNC(=[OH+])OCSC | O | 9.229 |
| CNC(=O)OC[SH+]C | S | 8.833 |
| CNC(=O)[OH+]CSC | O | 8.040 |

**CNC(=O)OC[N+](=O)[O-]**

| ion formed | atom | proton affinity (eV) |
| --- | --- | --- |
| CNC(=[OH+])OC[N+](=O)[O-] | O | 8.592 |

**COC(=O)CNC(=O)OCC#N**

| ion formed | atom | proton affinity (eV) |
| --- | --- | --- |
| COC(=O)CNC(=[OH+])OCC#N | O | 8.939 |
| COC(=[OH+])CNC(=O)OCC#N | O | 8.929 |

**COC(=O)CNC(=O)OCC(=O)OC**

| ion formed | atom | proton affinity (eV) |
| --- | --- | --- |
| COC(=O)CNC(=[OH+])OCC(=O)OC | O | 9.352 |
| COC(=O)CNC(=O)OCC(=[OH+])OC | O | 9.304 |

**COC(=O)CNC(=O)OCC(C)(C)C**

| ion formed | atom | proton affinity (eV) |
| --- | --- | --- |
| COC(=O)CNC(=[OH+])OCC(C)(C)C | O | 9.410 |

**COC(=O)CNC(=O)OCC(C)=O**

| ion formed | atom | proton affinity (eV) |
| --- | --- | --- |
| COC(=O)CNC(=[OH+])OCC(C)=O | O | 9.394 |
| COC(=[OH+])CNC(=O)OCC(C)=O | O | 9.218 |

**COC(=O)CNC(=O)OCC1CC1**

| ion formed | atom | proton affinity (eV) |
| --- | --- | --- |
| COC(=O)CNC(=[OH+])OCC1CC1 | O | 9.409 |

**COC(=O)CNC(=O)OCC=O**

| ion formed | atom | proton affinity (eV) |
| --- | --- | --- |
| COC(=O)CNC(=[OH+])OCC=O | O | 9.297 |
| COC(=[OH+])CNC(=O)OCC=O | O | 9.091 |
| COC(=O)CNC(=O)OCC=[OH+] | O | 8.982 |
| C[OH+]C(=O)CNC(=O)OCC=O | O | 8.424 |
| COC(=O)CNC(=O)[OH+]CC=O | O | 8.008 |

**COC(=O)CNC(=O)OCCN**

| ion formed | atom | proton affinity (eV) |
| --- | --- | --- |
| COC(=O)CNC(=O)OCC[NH3+] | N | 10.213 |

**COC(=O)CNC(=O)OCCO**

| ion formed | atom | proton affinity (eV) |
| --- | --- | --- |
| COC(=O)CNC(=[OH+])OCCO | O | 9.468 |

**COC(=O)CNC(=O)OCF**

| ion formed | atom | proton affinity (eV) |
| --- | --- | --- |
| COC(=O)CNC(=[OH+])OCF | O | 9.035 |